**Proton affinities, computed (isolated molecules, 298.15 K, machine-learned potential, ±2 kJ/mol)**

FC(F)(F)c1ccno1:

ion formed: atom; proton affinity (kJ/mol)
FC(F)(F)c1cc[nH+]o1: N; 802.8

COc1ccc(C=CB(O)O)cc1:

COc1ccc(C=CB(O)[OH2+])cc1: O; 805.6
C[OH+]c1ccc(C=CB(O)O)cc1: O; 785.0

C=CCCC(O)(O)C(F)F:

C=CCCC(O)([OH2+])C(F)F: O; 802.8

C#CCC(=O)CS(C)(=O)=O:

C#CCC(=O)CS(C)(=O)=[OH+]: O; 819.5
C#CCC(=[OH+])CS(C)(=O)=O: O; 810.4

Sc1ccc(-c2ccccc2)nn1:

Sc1ccc(-c2ccccc2)[nH+]n1: N; 947.8
Sc1ccc(-c2ccccc2)n[nH+]1: N; 932.4
[SH2+]c1ccc(-c2ccccc2)nn1: S; 769.4